Relaxed molecules, calculated positions (Å). Atoms in the order of the SMILES, hydrogens last

Positions:
C1 2.117 0.945 -0.193
N2 0.707 1.249 -0.083
C3 -0.099 0.962 -1.259
C4 -0.382 -0.511 -1.412
C5 0.017 -1.204 -2.551
C6 -0.242 -2.564 -2.681
C7 -0.906 -3.235 -1.662
C8 -1.134 -4.711 -1.782
F9 -1.420 -5.072 -3.039
F10 -0.046 -5.410 -1.421
F11 -2.140 -5.131 -1.007
C12 -1.314 -2.552 -0.519
C13 -1.054 -1.196 -0.398
C14 0.094 1.732 1.032
O15 -1.123 1.874 1.078
C16 0.971 2.091 2.218
C17 0.184 2.852 3.269
N18 -0.242 4.142 2.733
H19 2.599 0.976 0.777
H20 2.617 1.653 -0.858
H21 2.241 -0.059 -0.601
H22 -1.029 1.515 -1.152
H23 0.432 1.330 -2.137
H24 0.535 -0.680 -3.344
H25 0.067 -3.099 -3.568
H26 -1.841 -3.079 0.262
H27 -1.380 -0.652 0.479
H28 1.375 1.169 2.646
H29 1.812 2.701 1.886
H30 0.840 3.036 4.121
H31 -0.646 2.229 3.614
H32 -1.002 3.981 2.083
H33 -0.608 4.722 3.476

Bonds of each atom but hydrogen, with their lengths:
C1: N2 1.447, H19 1.084, H20 1.092, H21 1.091
N2: C1 1.447, C3 1.454, C14 1.361
C3: N2 1.454, C4 1.508, H22 1.087, H23 1.090
C4: C3 1.508, C5 1.392, C13 1.396
C5: C4 1.392, C6 1.391, H24 1.082
C6: C5 1.391, C7 1.389, H25 1.081
C7: C6 1.389, C8 1.498, C12 1.393
C8: C7 1.498, F9 1.339, F10 1.343, F11 1.338
F9: C8 1.339
F10: C8 1.343
F11: C8 1.338
C12: C7 1.393, C13 1.386, H26 1.080
C13: C4 1.396, C12 1.386, H27 1.082
C14: N2 1.361, O15 1.226, C16 1.518
O15: C14 1.226
C16: C14 1.518, C17 1.518, H28 1.094, H29 1.091
C17: C16 1.518, N18 1.460, H30 1.091, H31 1.094
N18: C17 1.460, H32 1.013, H33 1.011

Double bond: C14=O15
Aromatic bonds: C4:C5, C4:C13, C5:C6, C6:C7, C7:C12, C12:C13

SMILES: CN(Cc1ccc(C(F)(F)F)cc1)C(=O)CCN

---

Positions:
C1 -2.402 -1.165 -0.070
C2 -1.462 -1.503 -0.951
C3 -0.276 -0.669 -1.267
O4 -0.258 0.514 -0.507
C5 0.561 1.500 -0.968
C6 0.788 2.581 -0.227
C7 0.182 2.747 1.143
C8 0.680 1.740 2.087
N9 1.074 0.932 2.813
S10 1.304 -1.612 -0.993
C11 1.040 -2.026 0.727
O12 1.153 -2.851 -1.793
H13 -2.358 -0.230 0.470
H14 -3.236 -1.823 0.120
H15 -1.497 -2.443 -1.484
H16 -0.232 -0.450 -2.339
H17 0.990 1.354 -1.951
H18 1.429 3.353 -0.620
H19 -0.903 2.645 1.100
H20 0.403 3.732 1.546
H21 1.921 -2.582 1.037
H22 0.148 -2.640 0.816
H23 0.955 -1.109 1.311

Bonds of each atom but hydrogen, with their lengths:
C1: C2 1.332, H13 1.081, H14 1.079
C2: C1 1.332, C3 1.484, H15 1.081
C3: C2 1.484, O4 1.406, S10 1.860, H16 1.095
O4: C3 1.406, C5 1.362
C5: O4 1.362, C6 1.330, H17 1.082
C6: C5 1.330, C7 1.507, H18 1.078
C7: C6 1.507, C8 1.467, H19 1.091, H20 1.087
C8: C7 1.467, N9 1.155
N9: C8 1.155
S10: C3 1.860, C11 1.789, O12 1.483
C11: S10 1.789, H21 1.087, H22 1.087, H23 1.090
O12: S10 1.483

Double bonds: C1=C2, C5=C6, S10=O12
Triple bond: C8#N9

SMILES: C=C[C@@H](O/C=C\CC#N)[S@@](C)=O

---

Positions:
C1 -2.631 -1.835 -1.018
C2 -2.341 -1.801 0.344
C3 -1.816 -0.656 0.921
C4 -1.574 0.468 0.136
O5 -1.052 1.544 0.806
C6 -0.712 2.675 0.057
O7 0.344 2.445 -0.836
C8 1.624 2.549 -0.268
O9 1.831 1.719 0.835
C10 1.815 0.361 0.639
C11 1.605 -0.254 -0.590
C12 1.602 -1.646 -0.658
C13 1.803 -2.417 0.476
C14 2.009 -1.788 1.701
C15 2.014 -0.404 1.786
C16 -1.847 0.446 -1.228
C17 -2.381 -0.712 -1.793
H18 -3.038 -2.728 -1.468
H19 -2.522 -2.670 0.960
H20 -1.574 -0.614 1.974
H21 -0.442 3.431 0.795
H22 -1.556 3.008 -0.546
H23 2.318 2.321 -1.076
H24 1.791 3.556 0.115
H25 1.403 0.326 -1.477
H26 1.423 -2.123 -1.612
H27 1.791 -3.496 0.412
H28 2.165 -2.375 2.595
H29 2.165 0.104 2.728
H30 -1.624 1.293 -1.857
H31 -2.591 -0.728 -2.853

Bonds of each atom but hydrogen, with their lengths:
C1: C2 1.393, C17 1.387, H18 1.080
C2: C1 1.393, C3 1.385, H19 1.080
C3: C2 1.385, C4 1.392, H20 1.081
C4: C3 1.392, O5 1.371, C16 1.391
O5: C4 1.371, C6 1.398
C6: O5 1.398, O7 1.402, H21 1.090, H22 1.089
O7: C6 1.402, C8 1.404
C8: O7 1.404, O9 1.396, H23 1.089, H24 1.090
O9: C8 1.396, C10 1.372
C10: O9 1.372, C11 1.390, C15 1.393
C11: C10 1.390, C12 1.394, H25 1.079
C12: C11 1.394, C13 1.386, H26 1.082
C13: C12 1.386, C14 1.392, H27 1.081
C14: C13 1.392, C15 1.387, H28 1.081
C15: C10 1.393, C14 1.387, H29 1.081
C16: C4 1.391, C17 1.395, H30 1.078
C17: C1 1.387, C16 1.395, H31 1.081

Aromatic bonds: C1:C2, C1:C17, C2:C3, C3:C4, C4:C16, C10:C11, C10:C15, C11:C12, C12:C13, C13:C14, C14:C15, C16:C17

SMILES: c1ccc(OCOCOc2ccccc2)cc1